# Deprotonation enthalpies of C#CCNC(F)C(=O)O (calculated, gas phase, 298.15 K, machine-learned potential, ±2 kJ/mol)

ion formed: atom; deprotonation enthalpy (kJ/mol)
C#CCNC(F)C(=O)[O-]: O; 1393
C#CCN[C-](F)C(=O)O: C; 1535
[C-]#CCNC(F)C(=O)O: C; 1541